A distorted molecule: calculated forces (hartree/bohr, ±0.00018) and positions (bohr); atoms in the order of the SMILES, hydrogens last

## CC(C)(C)C/C(O)=C/S

Energy above the relaxed shape: 0.0153 hartree

atom Fx Fy Fz x y z
C1 0.0294 -0.0549 -0.0220 2.899 -1.320 -0.750
C2 -0.0608 0.1172 0.0472 1.729 0.888 0.137
C3 0.0053 -0.0203 -0.0031 3.019 3.383 -0.829
C4 0.0082 -0.0158 -0.0129 1.737 1.150 3.096
C5 0.0122 -0.0157 -0.0039 -1.122 1.233 -0.758
C6 -0.0019 0.0013 -0.0013 -2.791 -0.953 -0.125
O7 -0.0003 -0.0003 0.0002 -3.532 -1.001 2.317
C8 -0.0001 -0.0009 -0.0002 -3.511 -2.700 -1.823
S9 0.0000 -0.0001 -0.0002 -5.336 -5.326 -0.885
H10 0.0012 -0.0026 -0.0010 1.965 -3.006 -0.025
H11 0.0013 -0.0027 -0.0010 4.869 -1.367 -0.145
H12 0.0013 -0.0024 -0.0012 2.861 -1.406 -2.810
H13 -0.0035 -0.0058 0.0025 2.144 5.133 -0.177
H14 0.0011 0.0018 -0.0010 4.982 3.380 -0.199
H15 0.0012 0.0017 -0.0015 3.011 3.389 -2.890
H16 0.0004 -0.0003 0.0022 3.701 1.250 3.714
H17 0.0003 -0.0002 0.0027 0.876 -0.520 3.930
H18 -0.0006 0.0003 -0.0071 0.749 2.801 3.833
H19 0.0068 -0.0006 0.0027 -1.996 2.943 0.000
H20 -0.0017 0.0000 -0.0010 -1.072 1.413 -2.811
H21 0.0002 0.0003 -0.0002 -4.602 -2.477 2.521
H22 -0.0002 0.0001 0.0002 -2.869 -2.582 -3.754
H23 0.0003 -0.0001 0.0002 -7.607 -4.496 -1.647